Electron affinities of radicals (computed, isolated molecules, 298.15 K, ±2 kJ/mol)

radical: anion | electron affinity (kJ/mol)
C=CN1CC[C](C(=O)O)CC1: C=CN1CC[C-](C(=O)O)CC1 | 173
N#CCC(=O)c1cccc([S])c1: N#CCC(=O)c1cccc([S-])c1 | 289
N#C[CH]C(=O)c1cccc(S)c1: N#C[CH-]C(=O)c1cccc(S)c1 | 304
COC(=O)C1=C[N]C(c2ccccc2)=N1: COC(=O)c1c[n-]c(-c2ccccc2)n1 | 304
Cc1ccc2cc(C([NH])=O)oc2c1: Cc1ccc2cc(C([NH-])=O)oc2c1 | 306
C=CN1CCC(C([O])=O)CC1: C=CN1CCC(C(=O)[O-])CC1 | 348
O=CC1=CC=C(C(F)(F)F)[N]1: O=Cc1ccc(C(F)(F)F)[n-]1 | 348